Geometry and vibrations (computed, isolated molecules, Å, at the energy minimum)

**C#CCc1cccc(OC)c1, C10H10O**

21
C10H10O
H -0.10 -0.35 1.17
C 0.97 -0.09 -0.66
C -2.41 0.36 1.74
H 1.90 -2.59 3.06
H 1.81 0.30 -2.60
C -1.32 1.19 -1.61
C -0.20 1.05 -2.42
H 3.02 0.02 -0.04
H -2.25 -0.72 1.75
C 0.94 0.41 -1.95
C 2.25 -0.74 -0.16
C -1.29 0.68 -0.31
H -0.23 1.43 -3.43
O -2.42 0.86 0.42
H -1.64 0.84 2.34
C 2.11 -1.47 1.10
C 1.99 -2.06 2.15
H 2.61 -1.43 -0.92
C -0.14 0.05 0.17
H -3.39 0.59 2.15
H -2.22 1.67 -1.96

Frequencies (harmonic, cm-1): 15, 94, 104, 184, 217, 220, 285, 314, 343, 426, 450, 462, 558, 565, 613, 641, 657, 702, 737, 791, 865, 896, 946, 959, 977, 987, 1014, 1084, 1103, 1178, 1183, 1191, 1218, 1241, 1284, 1308, 1352, 1360, 1467, 1474, 1494, 1507, 1517, 1533, 1645, 1652, 2178, 3022, 3038, 3077, 3091, 3157, 3176, 3194, 3211, 3221, 3463
Zero-point energy: 106.7 kcal/mol
Entropy at 298.15 K (vibrations below 60 cm^-1 counted as 60): 417.4 J/(mol K)
Rotational constants (GHz): 1.470, 0.909, 0.568

**CN(C)[C@]1(/C(O)=N/O)CCNCC[C@@H]1F, C9H18FN3O2**

33
C9H18FN3O2
C -0.18 -1.24 -0.22
H -1.28 1.19 1.18
C -0.23 1.10 0.91
H 0.24 -0.14 -2.96
C -1.35 0.72 -1.24
H 0.52 -2.21 2.26
C -0.14 0.29 -0.41
H -0.09 -0.46 3.82
H 1.86 0.54 -3.11
H 1.43 0.05 1.87
H 2.17 1.61 0.31
F 1.13 -1.67 0.02
C 2.28 0.95 -0.55
N -2.39 0.00 -1.34
H -1.10 -2.33 2.95
H 0.70 1.35 2.81
C 0.48 0.52 2.14
C -0.46 -1.73 2.29
N 1.00 0.76 -1.23
N -0.40 -0.39 2.86
O -3.41 0.58 -2.10
H 2.95 1.45 -1.26
H -1.28 -2.81 0.66
H -3.08 1.43 -2.42
O -1.24 1.94 -1.82
H -0.48 -1.69 -1.16
H 1.63 -1.00 -2.26
H 0.13 2.10 0.70
C 1.19 -0.01 -2.45
H -0.28 2.11 -1.79
H 2.74 0.02 -0.24
H -2.02 -1.24 0.87
C -1.07 -1.77 0.90

Frequencies (harmonic, cm-1): 71, 92, 121, 142, 145, 184, 203, 239, 255, 269, 278, 290, 303, 332, 348, 364, 375, 389, 403, 428, 468, 494, 513, 522, 609, 686, 698, 760, 774, 815, 824, 877, 907, 938, 962, 977, 989, 1016, 1047, 1074, 1081, 1100, 1114, 1122, 1127, 1181, 1193, 1196, 1234, 1248, 1264, 1276, 1299, 1326, 1332, 1360, 1373, 1386, 1388, 1393, 1421, 1438, 1447, 1467, 1475, 1483, 1492, 1494, 1496, 1507, 1509, 1515, 1522, 1537, 1735, 2990, 3004, 3016, 3029, 3053, 3057, 3081, 3083, 3091, 3098, 3101, 3102, 3121, 3123, 3147, 3490, 3535, 3694
Zero-point energy: 179.4 kcal/mol
Entropy at 298.15 K (vibrations below 60 cm^-1 counted as 60): 493.9 J/(mol K)
Rotational constants (GHz): 0.776, 0.540, 0.437

**CN(C)[C@]1(/C(O)=N\O)CCNCC[C@H]1F, C9H18FN3O2**

33
C9H18FN3O2
H 1.71 1.75 -0.78
C 1.92 -0.50 -2.13
C 0.85 1.58 -1.44
H 0.17 -1.62 -1.63
H 2.86 -0.22 -1.65
O -0.02 -0.79 3.27
H -2.74 -2.00 0.49
H -1.11 -2.40 -0.03
C 0.99 -0.92 0.24
N 0.43 0.51 3.00
N -1.34 -0.55 0.97
H -0.62 -1.01 2.53
O 0.83 2.16 1.54
C -0.10 0.15 0.54
H -1.05 0.64 -1.32
H -3.21 -0.18 1.80
H 2.15 -1.07 -3.03
C 1.14 -1.42 -1.19
H -0.87 1.99 -0.22
C -2.43 0.37 1.28
N 1.13 0.66 -2.53
C 0.38 0.90 1.78
H 1.68 -2.36 -1.13
F 2.23 -0.39 0.62
H -2.07 1.15 1.95
C -1.83 -1.59 0.06
C -0.36 1.12 -0.62
H 0.81 -1.76 0.92
H -2.06 -1.21 -0.94
H 1.65 1.16 -3.25
H -2.86 0.83 0.39
H 1.17 2.48 2.38
H 0.59 2.54 -1.88

Frequencies (harmonic, cm-1): 64, 88, 115, 132, 164, 185, 220, 238, 258, 268, 281, 292, 325, 334, 357, 363, 384, 398, 405, 468, 475, 512, 517, 559, 617, 650, 657, 695, 784, 819, 828, 887, 903, 916, 966, 976, 1010, 1035, 1050, 1072, 1079, 1094, 1121, 1124, 1135, 1181, 1194, 1205, 1225, 1250, 1258, 1274, 1293, 1309, 1334, 1368, 1373, 1381, 1394, 1401, 1413, 1437, 1449, 1475, 1476, 1486, 1495, 1499, 1508, 1512, 1515, 1516, 1527, 1567, 1684, 2992, 3000, 3004, 3021, 3052, 3057, 3077, 3082, 3090, 3094, 3097, 3114, 3120, 3136, 3142, 3334, 3534, 3768
Zero-point energy: 179.5 kcal/mol
Entropy at 298.15 K (vibrations below 60 cm^-1 counted as 60): 492.1 J/(mol K)
Rotational constants (GHz): 0.858, 0.529, 0.487

**CN(C)[C@]1(/C(O)=N\O)CCNCC[C@@H]1F, C9H18FN3O2**

33
C9H18FN3O2
N 2.69 -0.38 0.91
C -2.58 -0.20 1.13
H 0.17 -1.27 -2.52
H -1.00 -1.43 -0.73
H 1.10 -0.11 -3.44
C 1.54 0.18 0.92
H -3.51 0.02 1.65
C -0.64 1.18 0.18
H -0.13 2.13 0.33
H 2.29 1.61 -2.45
H 0.61 -2.03 -0.33
N -2.05 -1.44 1.70
O 2.99 -1.17 -0.21
H 2.12 1.97 -0.74
H -2.63 -2.21 1.40
C -0.65 -1.74 1.38
H -0.01 -1.27 2.13
C -1.63 0.97 1.32
C 1.59 1.63 -1.62
H 0.79 2.34 -1.85
H -0.51 0.34 -2.84
F -1.39 1.33 -0.99
C -0.17 -1.34 -0.02
C 0.41 0.08 -0.10
H -2.82 -0.29 0.07
H -1.10 0.89 2.26
H 2.07 0.92 2.56
N 1.09 0.27 -1.41
H 2.42 -0.80 -0.92
H -0.52 -2.81 1.51
H -2.22 1.89 1.36
O 1.28 0.97 2.00
C 0.41 -0.22 -2.61

Frequencies (harmonic, cm-1): 69, 104, 117, 129, 152, 196, 215, 226, 239, 257, 266, 275, 311, 327, 332, 342, 387, 408, 427, 453, 479, 526, 540, 562, 596, 647, 659, 717, 754, 824, 844, 879, 892, 928, 939, 984, 1017, 1036, 1053, 1072, 1078, 1088, 1110, 1126, 1129, 1162, 1199, 1202, 1236, 1250, 1263, 1276, 1296, 1306, 1334, 1358, 1368, 1380, 1396, 1408, 1419, 1421, 1447, 1473, 1481, 1486, 1497, 1508, 1511, 1515, 1520, 1533, 1535, 1572, 1680, 2997, 3008, 3039, 3050, 3055, 3060, 3078, 3091, 3094, 3099, 3106, 3108, 3124, 3132, 3149, 3277, 3542, 3753
Zero-point energy: 179.4 kcal/mol
Entropy at 298.15 K (vibrations below 60 cm^-1 counted as 60): 493.2 J/(mol K)
Rotational constants (GHz): 0.811, 0.568, 0.475

**C#C/C=C\OCC(=C)Oc1ccccc1, C13H12O2**

27
C13H12O2
H 0.48 -2.78 0.96
H -0.28 1.32 0.78
H -3.39 -0.60 4.40
O -1.47 -2.18 0.61
C -2.55 -1.03 3.92
C 0.51 1.60 0.09
H -0.46 -2.98 -1.01
H 0.41 -2.32 3.33
C -0.46 -2.10 2.73
O 0.55 -0.64 -0.75
H -0.99 0.90 -2.37
C 1.01 0.66 -0.80
C 2.54 2.27 -1.69
H -2.37 -0.35 -2.39
C 2.02 0.98 -1.69
C -1.60 -1.53 3.37
H -2.13 -2.45 -1.28
C -0.41 -2.37 1.42
C -1.39 -0.06 -2.06
H 2.40 0.22 -2.36
H 3.33 2.53 -2.38
C 2.04 3.23 -0.81
H 2.45 4.23 -0.82
C 1.03 2.89 0.08
C -1.20 -2.20 -0.79
H 0.64 3.63 0.77
C -0.70 -0.88 -1.26

Frequencies (harmonic, cm-1): 6, 24, 39, 54, 81, 108, 119, 220, 274, 278, 299, 342, 405, 419, 437, 462, 512, 555, 598, 611, 623, 649, 657, 705, 732, 737, 764, 768, 825, 846, 860, 910, 918, 926, 933, 985, 987, 1004, 1019, 1026, 1043, 1061, 1091, 1155, 1172, 1181, 1248, 1262, 1299, 1318, 1346, 1347, 1390, 1427, 1448, 1489, 1495, 1529, 1642, 1645, 1686, 1708, 2159, 3037, 3146, 3175, 3178, 3186, 3193, 3202, 3208, 3212, 3214, 3272, 3468
Zero-point energy: 133.4 kcal/mol
Entropy at 298.15 K (vibrations below 60 cm^-1 counted as 60): 502.6 J/(mol K)
Rotational constants (GHz): 0.980, 0.351, 0.297

**C=CCN/C=C/N(C)C, C7H14N2**

23
C7H14N2
H 3.86 -1.19 -0.93
C 2.99 -0.95 -0.33
N -0.67 0.29 1.38
H 2.59 -1.76 -2.80
C 1.68 -1.64 -2.22
H 0.88 -1.33 -2.89
H 2.77 -1.80 0.33
N 1.89 -0.62 -1.21
H -4.36 2.54 1.95
H 1.41 -2.61 -1.78
H 3.23 -0.09 0.30
C 0.70 -0.24 -0.57
C -1.77 0.70 0.53
H -0.11 -0.04 -1.26
H -3.13 3.07 0.68
H -3.33 0.33 2.03
H -1.50 1.53 -0.14
H -0.52 0.95 2.13
H 1.33 -0.29 1.45
C -3.51 2.30 1.33
C 0.53 -0.09 0.76
C -2.95 1.09 1.36
H -2.03 -0.15 -0.10

Frequencies (harmonic, cm-1): 51, 67, 112, 126, 163, 239, 260, 281, 295, 312, 408, 436, 448, 500, 588, 669, 682, 807, 896, 923, 945, 946, 996, 1023, 1046, 1078, 1115, 1125, 1169, 1180, 1208, 1247, 1273, 1315, 1340, 1352, 1369, 1384, 1444, 1462, 1471, 1491, 1499, 1500, 1512, 1516, 1524, 1698, 1716, 2948, 2963, 2966, 3039, 3078, 3079, 3124, 3128, 3144, 3163, 3186, 3202, 3238, 3557
Zero-point energy: 128.7 kcal/mol
Entropy at 298.15 K (vibrations below 60 cm^-1 counted as 60): 424.2 J/(mol K)
Rotational constants (GHz): 4.896, 0.577, 0.539